Calculated vibrations (isolated molecules, harmonic)

CC[P@](CS(=O)(=O)NC(=O)O)c1n[nH]nc1C, C7H13N4O4PS:

Vibrational wavenumbers, cm⁻¹: 23, 28, 54, 66, 80, 97, 100, 113, 150, 173, 178, 218, 240, 253, 262, 294, 300, 323, 366, 389, 407, 426, 480, 548, 560, 568, 637, 664, 690, 697, 706, 719, 731, 737, 753, 781, 798, 807, 902, 994, 998, 1010, 1025, 1030, 1061, 1070, 1131, 1149, 1167, 1205, 1218, 1251, 1270, 1284, 1291, 1313, 1388, 1409, 1411, 1416, 1419, 1439, 1460, 1471, 1488, 1491, 1504, 1516, 1517, 1540, 1851, 3042, 3049, 3049, 3052, 3110, 3112, 3121, 3126, 3132, 3151, 3455, 3552, 3664
Zero-point energy: 142.6 kcal/mol
Entropy at 298.15 K (vibrations below 60 cm^-1 counted as 60): 574.4 J/(mol K)
Rotational constants (GHz): 0.471, 0.400, 0.268

CC[P@](C[N+](=O)[O-])c1cccc2nn(P(C)C)nc12, C11H16N4O2P2:

Vibrational wavenumbers, cm⁻¹: 16, 26, 33, 58, 75, 77, 103, 134, 145, 155, 180, 192, 204, 211, 222, 238, 256, 275, 288, 313, 318, 348, 397, 448, 480, 512, 538, 579, 589, 627, 663, 680, 683, 698, 721, 726, 759, 767, 796, 815, 838, 864, 882, 885, 912, 918, 934, 979, 985, 993, 998, 1002, 1030, 1051, 1063, 1162, 1210, 1216, 1241, 1256, 1266, 1275, 1289, 1315, 1329, 1343, 1358, 1394, 1416, 1423, 1445, 1452, 1455, 1467, 1468, 1470, 1484, 1504, 1519, 1537, 1594, 1597, 1645, 3037, 3038, 3038, 3044, 3091, 3102, 3119, 3127, 3128, 3129, 3142, 3143, 3182, 3188, 3201, 3219
Zero-point energy: 169.7 kcal/mol
Entropy at 298.15 K (vibrations below 60 cm^-1 counted as 60): 609.3 J/(mol K)
Rotational constants (GHz): 0.496, 0.218, 0.187

CC[P@](c1cnoc1)[C@H](CC(=O)c1nncnc1O)C(=O)OC, C13H15N4O5P:

Vibrational wavenumbers, cm⁻¹: 16, 17, 35, 38, 59, 63, 77, 85, 106, 123, 128, 141, 148, 157, 172, 213, 223, 231, 236, 260, 283, 337, 348, 380, 388, 401, 448, 454, 472, 523, 571, 589, 598, 612, 654, 669, 694, 699, 738, 752, 766, 792, 831, 858, 873, 879, 892, 909, 928, 940, 953, 991, 994, 998, 1026, 1047, 1056, 1067, 1088, 1106, 1133, 1151, 1165, 1182, 1187, 1218, 1244, 1259, 1265, 1268, 1285, 1289, 1296, 1337, 1360, 1388, 1393, 1419, 1425, 1468, 1470, 1478, 1478, 1487, 1498, 1505, 1508, 1511, 1574, 1600, 1625, 1713, 1767, 3039, 3046, 3060, 3069, 3091, 3100, 3118, 3122, 3137, 3154, 3185, 3208, 3241, 3264, 3410
Zero-point energy: 179.2 kcal/mol
Entropy at 298.15 K (vibrations below 60 cm^-1 counted as 60): 663.2 J/(mol K)
Rotational constants (GHz): 0.402, 0.156, 0.150

CC[P@](c1cnoc1)[C@@H](CC(=O)c1nncnc1O)C(=O)OC, C13H15N4O5P:

Vibrational wavenumbers, cm⁻¹: 17, 24, 34, 38, 46, 62, 79, 81, 105, 116, 132, 136, 140, 161, 190, 208, 218, 230, 248, 268, 280, 332, 349, 367, 379, 398, 439, 448, 489, 520, 582, 594, 610, 621, 642, 657, 694, 710, 732, 772, 793, 809, 836, 860, 870, 881, 909, 928, 929, 954, 958, 992, 994, 1000, 1022, 1030, 1036, 1058, 1092, 1106, 1129, 1151, 1164, 1182, 1184, 1200, 1224, 1259, 1260, 1273, 1280, 1295, 1310, 1337, 1371, 1390, 1398, 1418, 1425, 1472, 1478, 1483, 1486, 1492, 1497, 1504, 1507, 1510, 1573, 1603, 1623, 1712, 1773, 3038, 3055, 3067, 3068, 3087, 3101, 3119, 3121, 3152, 3161, 3186, 3208, 3237, 3267, 3410
Zero-point energy: 179.3 kcal/mol
Entropy at 298.15 K (vibrations below 60 cm^-1 counted as 60): 663.7 J/(mol K)
Rotational constants (GHz): 0.430, 0.149, 0.138